# Reaction enthalpies from bond strengths (computed, isolated molecules, 298.15 K, bond dissociation enthalpies in kJ/mol, ±2 kJ/mol)

OCC1CCCC1 + OO -> OCO + OC1CCCC1; broken C-C in OCC1CCCC1 346.7, O-O in OO 209.5; formed C-O in OCO 412.8, C-O in OC1CCCC1 389.0; ΔH 556.2 - 801.8 = -245.6 kJ/mol